## Conformers (computed, gas phase, atoms numbered as in the SMILES, hydrogens last, ±0.1 kcal/mol)

### O=S(=O)(COC(F)(F)F)c1nnnn1/C=C(/F)c1cncnc1

{"conformer": "1", "shape": "O1-S2-C4-O5 -178°; S2-C4-O5-C6 -112°; C4-O5-C6-F7 -63°; O1-S2-C10-N11 79°; N13-N14-C15-C16 -51°", "relative_energy_kcal_per_mol": 0.00}
{"conformer": "2", "shape": "O1-S2-C4-O5 -44°; S2-C4-O5-C6 -162°; C4-O5-C6-F7 -57°; O1-S2-C10-N11 146°; N13-N14-C15-C16 56°", "relative_energy_kcal_per_mol": 0.21}
{"conformer": "3", "shape": "O1-S2-C4-O5 -20°; S2-C4-O5-C6 -90°; C4-O5-C6-F7 -175°; O1-S2-C10-N11 145°; N13-N14-C15-C16 62°", "relative_energy_kcal_per_mol": 0.23}
{"conformer": "4", "shape": "O1-S2-C4-O5 179°; S2-C4-O5-C6 -167°; C4-O5-C6-F7 61°; O1-S2-C10-N11 -76°; N13-N14-C15-C16 51°", "relative_energy_kcal_per_mol": 0.25}
{"conformer": "5", "shape": "O1-S2-C4-O5 22°; S2-C4-O5-C6 90°; C4-O5-C6-F7 54°; O1-S2-C10-N11 -153°; N13-N14-C15-C16 -54°", "relative_energy_kcal_per_mol": 0.29}

### O=S(=O)(COC(F)(F)F)c1nnnn1/C=C(\F)c1cncnc1

{"conformer": "1", "shape": "O1-S2-C4-O5 49°; S2-C4-O5-C6 -113°; C4-O5-C6-F7 57°; O1-S2-C10-N11 -151°; N13-N14-C15-C16 -133°", "relative_energy_kcal_per_mol": 0.00}
{"conformer": "2", "shape": "O1-S2-C4-O5 -47°; S2-C4-O5-C6 -171°; C4-O5-C6-F7 61°; O1-S2-C10-N11 151°; N13-N14-C15-C16 135°", "relative_energy_kcal_per_mol": 0.15}
{"conformer": "3", "shape": "O1-S2-C4-O5 -26°; S2-C4-O5-C6 -91°; C4-O5-C6-F7 70°; O1-S2-C10-N11 153°; N13-N14-C15-C16 133°", "relative_energy_kcal_per_mol": 0.30}
{"conformer": "4", "shape": "O1-S2-C4-O5 -159°; S2-C4-O5-C6 -90°; C4-O5-C6-F7 -51°; O1-S2-C10-N11 -72°; N13-N14-C15-C16 29°", "relative_energy_kcal_per_mol": 0.60}
{"conformer": "5", "shape": "O1-S2-C4-O5 51°; S2-C4-O5-C6 156°; C4-O5-C6-F7 -63°; O1-S2-C10-N11 -168°; N13-N14-C15-C16 7°", "relative_energy_kcal_per_mol": 1.02}

### O=S(=O)(COC1CCCCC1)N[C@@H]1CCCC[C@H]2CCN[C@@H]21

{"conformer": "1", "shape": "O1-S2-C4-O5 -178°; S2-C4-O5-C6 -90°; C4-O5-C6-C7 155°; O1-S2-N12-C13 0°; S2-N12-C13-C14 -145°; O5 on C6 equatorial", "relative_energy_kcal_per_mol": 0.00}
{"conformer": "2", "shape": "O1-S2-C4-O5 -151°; S2-C4-O5-C6 -81°; C4-O5-C6-C7 -81°; O1-S2-N12-C13 54°; S2-N12-C13-C14 -103°; O5 on C6 equatorial; hydrogen bond N12-H···N21 2.12 Å", "relative_energy_kcal_per_mol": 4.28}
{"conformer": "3", "shape": "O1-S2-C4-O5 72°; S2-C4-O5-C6 -86°; C4-O5-C6-C7 155°; O1-S2-N12-C13 -144°; S2-N12-C13-C14 -154°; O5 on C6 equatorial", "relative_energy_kcal_per_mol": 5.14}
{"conformer": "4", "shape": "O1-S2-C4-O5 -163°; S2-C4-O5-C6 -87°; C4-O5-C6-C7 -82°; O1-S2-N12-C13 52°; S2-N12-C13-C14 -95°; hydrogen bond N12-H···N21 2.01 Å", "relative_energy_kcal_per_mol": 7.60}

### O=S(=O)(COc1cccc2cocc12)c1nnns1

{"conformer": "1", "shape": "O1-S2-C4-O5 -172°; S2-C4-O5-C6 -81°; C4-O5-C6-C7 -67°; O1-S2-C15-N16 -67°", "relative_energy_kcal_per_mol": 0.00}
{"conformer": "2", "shape": "O1-S2-C4-O5 169°; S2-C4-O5-C6 92°; C4-O5-C6-C7 -11°; O1-S2-C15-N16 -60°", "relative_energy_kcal_per_mol": 0.84}
{"conformer": "3", "shape": "O1-S2-C4-O5 169°; S2-C4-O5-C6 92°; C4-O5-C6-C7 -9°; O1-S2-C15-N16 -56°", "relative_energy_kcal_per_mol": 0.85}
{"conformer": "4", "shape": "O1-S2-C4-O5 33°; S2-C4-O5-C6 74°; C4-O5-C6-C7 -113°; O1-S2-C15-N16 -160°", "relative_energy_kcal_per_mol": 1.15}
{"conformer": "5", "shape": "O1-S2-C4-O5 51°; S2-C4-O5-C6 174°; C4-O5-C6-C7 3°; O1-S2-C15-N16 -166°", "relative_energy_kcal_per_mol": 1.42}

### O=S(=O)(CS(=O)(=O)[C@@H]1CS1)NCCO

{"conformer": "1", "shape": "O1-S2-C4-S5 65°; S2-C4-S5-O6 62°; C4-S5-C8-C9 156°; O1-S2-N11-C12 163°; S2-N11-C12-C13 102°; hydrogen bond O14-H···O6 1.96 Å", "relative_energy_kcal_per_mol": 0.00}
{"conformer": "2", "shape": "O1-S2-C4-S5 -55°; S2-C4-S5-O6 -174°; C4-S5-C8-C9 140°; O1-S2-N11-C12 -6°; S2-N11-C12-C13 -88°", "relative_energy_kcal_per_mol": 3.30}
{"conformer": "3", "shape": "O1-S2-C4-S5 51°; S2-C4-S5-O6 43°; C4-S5-C8-C9 -90°; O1-S2-N11-C12 70°; S2-N11-C12-C13 85°; hydrogen bond N11-H···O6 2.03 Å; hydrogen bond O14-H···O3 1.95 Å", "relative_energy_kcal_per_mol": 4.05}
{"conformer": "4", "shape": "O1-S2-C4-S5 -48°; S2-C4-S5-O6 -172°; C4-S5-C8-C9 138°; O1-S2-N11-C12 -91°; S2-N11-C12-C13 -159°; hydrogen bond N11-H···O7 2.16 Å", "relative_energy_kcal_per_mol": 4.22}
{"conformer": "5", "shape": "O1-S2-C4-S5 -155°; S2-C4-S5-O6 -167°; C4-S5-C8-C9 134°; O1-S2-N11-C12 -137°; S2-N11-C12-C13 175°", "relative_energy_kcal_per_mol": 4.45}

### O=S(=O)(CS(=O)(=O)c1ccnnn1)Nc1ccccc1

{"conformer": "1", "shape": "O1-S2-C4-S5 -44°; S2-C4-S5-O6 -42°; C4-S5-C8-C9 -131°; O1-S2-N14-C15 173°; S2-N14-C15-C16 65°", "relative_energy_kcal_per_mol": 0.00}
{"conformer": "2", "shape": "O1-S2-C4-S5 -61°; S2-C4-S5-O6 -80°; C4-S5-C8-C9 102°; O1-S2-N14-C15 -178°; S2-N14-C15-C16 59°; hydrogen bond N14-H···N13 2.17 Å", "relative_energy_kcal_per_mol": 2.74}
{"conformer": "3", "shape": "O1-S2-C4-S5 -42°; S2-C4-S5-O6 88°; C4-S5-C8-C9 -135°; O1-S2-N14-C15 173°; S2-N14-C15-C16 65°", "relative_energy_kcal_per_mol": 3.23}
{"conformer": "4", "shape": "O1-S2-C4-S5 -50°; S2-C4-S5-O6 175°; C4-S5-C8-C9 74°; O1-S2-N14-C15 177°; S2-N14-C15-C16 65°", "relative_energy_kcal_per_mol": 4.57}
{"conformer": "5", "shape": "O1-S2-C4-S5 85°; S2-C4-S5-O6 -178°; C4-S5-C8-C9 -135°; O1-S2-N14-C15 -160°; S2-N14-C15-C16 155°", "relative_energy_kcal_per_mol": 4.72}